# Calculated bond dissociation enthalpy by substituent (gas phase, 298.15 K, machine-learned potential, ±2 kJ/mol)

{"substituent": "2-thienyl", "molecule": "Nc1ccc(C(N)(O)Cc2cccs2)cc1", "product": "N[C](O)c1ccc(N)cc1 + [CH2]c1cccs1", "bond_dissociation_enthalpy_kj_per_mol": 262}
{"substituent": "formyl", "molecule": "Nc1ccc(C(N)(O)CC=O)cc1", "product": "N[C](O)c1ccc(N)cc1 + [CH2]C=O", "bond_dissociation_enthalpy_kj_per_mol": 297}
{"substituent": "hydroxy", "molecule": "Nc1ccc(C(N)(O)CO)cc1", "product": "N[C](O)c1ccc(N)cc1 + [CH2]O", "bond_dissociation_enthalpy_kj_per_mol": 316}
{"substituent": "H", "molecule": "CC(N)(O)c1ccc(N)cc1", "product": "[CH3] + N[C](O)c1ccc(N)cc1", "bond_dissociation_enthalpy_kj_per_mol": 320}
{"substituent": "fluoro", "molecule": "Nc1ccc(C(N)(O)CF)cc1", "product": "N[C](O)c1ccc(N)cc1 + [CH2]F", "bond_dissociation_enthalpy_kj_per_mol": 332}
{"substituent": "aminomethyl", "molecule": "NCCC(N)(O)c1ccc(N)cc1", "product": "[CH2]CN + N[C](O)c1ccc(N)cc1", "bond_dissociation_enthalpy_kj_per_mol": 334}

{"substituent": "ethyl", "molecule": "CCc1cccc(OCN)c1", "product": "CCc1cc[c]c(OCN)c1 + [H]", "bond_dissociation_enthalpy_kj_per_mol": 468}
{"substituent": "isopropyl", "molecule": "CC(C)c1cccc(OCN)c1", "product": "CC(C)c1cc[c]c(OCN)c1 + [H]", "bond_dissociation_enthalpy_kj_per_mol": 468}
{"substituent": "tert-butyl", "molecule": "CC(C)(C)c1cccc(OCN)c1", "product": "CC(C)(C)c1cc[c]c(OCN)c1 + [H]", "bond_dissociation_enthalpy_kj_per_mol": 469}
{"substituent": "vinyl", "molecule": "C=Cc1cccc(OCN)c1", "product": "C=Cc1cc[c]c(OCN)c1 + [H]", "bond_dissociation_enthalpy_kj_per_mol": 469}
{"substituent": "ethynyl", "molecule": "C#Cc1cccc(OCN)c1", "product": "C#Cc1cc[c]c(OCN)c1 + [H]", "bond_dissociation_enthalpy_kj_per_mol": 469}
{"substituent": "mercapto", "molecule": "NCOc1cccc(S)c1", "product": "NCOc1[c]ccc(S)c1 + [H]", "bond_dissociation_enthalpy_kj_per_mol": 470}
{"substituent": "cyano", "molecule": "N#Cc1cccc(OCN)c1", "product": "N#Cc1cc[c]c(OCN)c1 + [H]", "bond_dissociation_enthalpy_kj_per_mol": 470}
{"substituent": "hydroxy", "molecule": "NCOc1cccc(O)c1", "product": "NCOc1[c]ccc(O)c1 + [H]", "bond_dissociation_enthalpy_kj_per_mol": 472}

{"substituent": "2-hydroxyethyl", "molecule": "COP(=O)(OC)OCCCO", "product": "C[O] + CO[P](=O)OCCCO", "bond_dissociation_enthalpy_kj_per_mol": 470}
{"substituent": "chloro", "molecule": "COP(=O)(OC)OCCl", "product": "C[O] + CO[P](=O)OCCl", "bond_dissociation_enthalpy_kj_per_mol": 472}
{"substituent": "methoxy", "molecule": "COCOP(=O)(OC)OC", "product": "COCO[P](=O)OC + C[O]", "bond_dissociation_enthalpy_kj_per_mol": 473}
{"substituent": "fluoromethyl", "molecule": "COP(=O)(OC)OCCF", "product": "C[O] + CO[P](=O)OCCF", "bond_dissociation_enthalpy_kj_per_mol": 473}
{"substituent": "4-pyridyl", "molecule": "COP(=O)(OC)OCc1ccncc1", "product": "C[O] + CO[P](=O)OCc1ccncc1", "bond_dissociation_enthalpy_kj_per_mol": 473}
{"substituent": "trifluoromethyl", "molecule": "COP(=O)(OC)OCC(F)(F)F", "product": "C[O] + CO[P](=O)OCC(F)(F)F", "bond_dissociation_enthalpy_kj_per_mol": 474}
{"substituent": "benzyl", "molecule": "COP(=O)(OC)OCCc1ccccc1", "product": "C[O] + CO[P](=O)OCCc1ccccc1", "bond_dissociation_enthalpy_kj_per_mol": 475}
{"substituent": "difluoromethyl", "molecule": "COP(=O)(OC)OCC(F)F", "product": "C[O] + CO[P](=O)OCC(F)F", "bond_dissociation_enthalpy_kj_per_mol": 477}